Reaction enthalpies from bond strengths (calculated, gas phase, 298.15 K, bond dissociation enthalpies in kJ/mol, from a machine-learned potential, ±2 kJ/mol):

[N-]=[N+]=Cc1cccs1 + S (hydrogen sulfide) → Sc1cccs1 (2-mercaptothiophene) + C=[N+]=[N-] (diazomethane): ΔH 33 kJ/mol
  broken: C-C in [N-]=[N+]=Cc1cccs1 448, S-H in S (hydrogen sulfide) 380
  formed: C-S in Sc1cccs1 (2-mercaptothiophene) 384, C-H in C=[N+]=[N-] (diazomethane) 411

NCCC1CC1 + CCl (chloromethane) → CCN (ethylamine) + ClCC1CC1 (chloromethylcyclopropane): ΔH -7 kJ/mol
  broken: C-C in NCCC1CC1 332, C-Cl in CCl (chloromethane) 350
  formed: C-C in CCN (ethylamine) 345, C-Cl in ClCC1CC1 (chloromethylcyclopropane) 344